## Computed conformers (gas phase, atoms numbered as in the SMILES, hydrogens last, machine-learned potential, ±0.1 kcal/mol)

### Cc1ccc([C@@H]2CC[C@@H](Br)CC2)cc1

| conformer | shape | energy above the lowest (kcal/mol) |
| --- | --- | --- |
| 1 | C4-C5-C6-C7 62°; C5 on C6 equatorial; Br10 on C9 equatorial | 0.00 |
| 2 | C4-C5-C6-C7 -179°; C5 on C6 axial; Br10 on C9 axial | 2.52 |
| 3 | C4-C5-C6-C7 -116°; C5 on C6 axial; Br10 on C9 axial | 4.07 |
| 4 | C4-C5-C6-C7 -113° | 6.71 |
| 5 | C4-C5-C6-C7 -109° | 7.06 |

### NC(=O)ONc1nnon1

| conformer | shape | energy above the lowest (kcal/mol) |
| --- | --- | --- |
| 1 | H11-N1-C2-O3 167°; N1-C2-O4-N5 177°; C2-O4-N5-C6 -74°; O4-N5-C6-N7 -31° | 0.00 |
| 2 | H11-N1-C2-O3 -164°; N1-C2-O4-N5 179°; C2-O4-N5-C6 103°; O4-N5-C6-N7 157° | 1.76 |
| 3 | H11-N1-C2-O3 -170°; N1-C2-O4-N5 -3°; C2-O4-N5-C6 -118°; O4-N5-C6-N7 61° | 2.58 |